Calculated electron affinities of radicals (gas phase, 298.15 K, machine-learned potential, ±0.5 kcal/mol):

radical: anion; electron affinity (kcal/mol)
- N#CC1CCCC(C[NH])C1: N#CC1CCCC(C[NH-])C1; 27.3
- N#C[C]1CCCC(CN)C1: N#C[C-]1CCCC(CN)C1; 30.8
- C[CH]C(=O)Nc1cccc(C(N)=O)c1: C[CH-]C(=O)Nc1cccc(C(N)=O)c1; 45.6
- [CH2]C(=O)CCSSC: [CH2-]C(=O)CCSSC; 47.5
- CSSC[CH]C(C)=O: CSSC[CH-]C(C)=O; 50.1
- CCC(=O)[N]c1cccc(C(N)=O)c1: CCC(=O)[N-]c1cccc(C(N)=O)c1; 68.8
- CCC(=O)Nc1cccc(C([NH])=O)c1: CCC(=O)Nc1cccc(C([NH-])=O)c1; 73.2